**Tautomeric equilibria (computed, gas phase, 298.15 K, from a machine-learned potential, ±0.4 kcal/mol)**

tautomer A      tautomer B      ΔH (A to B) (kcal/mol)  ΔG (A to B) (kcal/mol)
CC(O)=C(O)OCS   CC(O)C(=O)OCS   -27.0                   -26.8
C=C(O)C(O)OCS   CC(O)C(=O)OCS   -26.5                   -26.5
CC(=O)C(O)OCS   CC(O)C(=O)OCS   -12.1                   -11.6
CC=C(O)C(O)OCF  CCC(O)C(=O)OCF  -20.8                   -20.5
CCC(=O)C(O)OCF  CCC(O)C(=O)OCF  -9.8                    -9.5
CCC(O)=C(O)OCF  CCC(O)C(=O)OCF  -23.9                   -23.8
CCC(O)=C(O)OCS  CCC(O)C(=O)OCS  -27.4                   -26.7
CC=C(O)C(O)OCS  CCC(O)C(=O)OCS  -24.7                   -23.6
CCC(=O)C(O)OCS  CCC(O)C(=O)OCS  -14.0                   -14.0
CCCOC(O)C(O)=S  CCCOC(=O)C(O)S  -13.1                   -13.3
CCCOC(O)=C(O)S  CCCOC(=O)C(O)S  -25.7                   -25.4
CCCOC(O)C(=O)S  CCCOC(=O)C(O)S  -8.8                    -8.5
C=C(O)C(O)OCC   CCOC(=O)C(C)O   -26.1                   -26.2
CCOC(O)=C(C)O   CCOC(=O)C(C)O   -26.5                   -26.1
CCOC(O)C(C)=O   CCOC(=O)C(C)O   -13.5                   -13.0
CCOC(O)=C(O)Br  CCOC(=O)C(O)Br  -31.1                   -30.8
CCOC(O)C(=O)Br  CCOC(=O)C(O)Br  -11.9                   -11.4